Calculated conformers (isolated molecules, atoms numbered as in the SMILES, hydrogens last, machine-learned potential, ±0.4 kJ/mol):

O=[N+]([O-])C[C@H](O)[C@@H](O)c1ccco1

conformer,shape,relative energy (kJ/mol)
1,O1-N2-C4-C5 -169°; N2-C4-C5-O6 -68°; C4-C5-O6-H17 68°; C4-C5-C7-O8 176°; C5-C7-O8-H19 -43°; hydrogen bond O6-H···O3 2.12 Å; hydrogen bond O8-H···O6 2.12 Å,0.0
2,O1-N2-C4-C5 150°; N2-C4-C5-O6 68°; C4-C5-O6-H17 -52°; C4-C5-C7-O8 -177°; C5-C7-O8-H19 -42°; hydrogen bond O6-H···O3 2.02 Å; hydrogen bond O8-H···O6 2.19 Å,1.3
3,O1-N2-C4-C5 36°; N2-C4-C5-O6 -70°; C4-C5-O6-H17 55°; C4-C5-C7-O8 65°; C5-C7-O8-H19 53°; hydrogen bond O6-H···O1 2.03 Å,1.6
4,O1-N2-C4-C5 -113°; N2-C4-C5-O6 58°; C4-C5-O6-H17 -168°; C4-C5-C7-O8 176°; C5-C7-O8-H19 84°; hydrogen bond O6-H···O8 2.19 Å,5.0
5,O1-N2-C4-C5 -107°; N2-C4-C5-O6 -169°; C4-C5-O6-H17 -86°; C4-C5-C7-O8 68°; C5-C7-O8-H19 172°; hydrogen bond O6-H···O8 2.14 Å,6.9

O=[N+]([O-])C[C@H](O)CO

conformer,shape,relative energy (kJ/mol)
1,O1-N2-C4-C5 -164°; N2-C4-C5-O6 -70°; C4-C5-O6-H12 68°; C4-C5-C7-O8 180°; C5-C7-O8-H15 -50°; hydrogen bond O6-H···O3 2.14 Å,0.0
2,O1-N2-C4-C5 -57°; N2-C4-C5-O6 70°; C4-C5-O6-H12 -46°; C4-C5-C7-O8 -177°; C5-C7-O8-H15 -48°; hydrogen bond O6-H···O1 2.04 Å,3.2
3,O1-N2-C4-C5 138°; N2-C4-C5-O6 70°; C4-C5-O6-H12 -52°; C4-C5-C7-O8 -55°; C5-C7-O8-H15 178°; hydrogen bond O6-H···O3 2.04 Å,4.5
4,O1-N2-C4-C5 -56°; N2-C4-C5-O6 62°; C4-C5-O6-H12 -34°; C4-C5-C7-O8 63°; C5-C7-O8-H15 67°; hydrogen bond O6-H···O1 1.94 Å,7.4
5,O1-N2-C4-C5 -99°; N2-C4-C5-O6 -176°; C4-C5-O6-H12 -167°; C4-C5-C7-O8 174°; C5-C7-O8-H15 -172°; hydrogen bond O6-H···O8 2.20 Å,7.8

O=[N+]([O-])c1ccc([C@H](O)[C@H](O)CC(F)(F)F)cc1

conformer,shape,relative energy (kJ/mol)
1,O1-N2-C4-C5 0°; C6-C7-C8-O9 -169°; C7-C8-O9-H22 -175°; C7-C8-C10-O11 -178°; C8-C10-O11-H24 -173°,0.0
2,O1-N2-C4-C5 -180°; C6-C7-C8-O9 -140°; C7-C8-O9-H22 55°; C7-C8-C10-O11 67°; C8-C10-O11-H24 52°,6.8
3,O1-N2-C4-C5 -180°; C6-C7-C8-O9 35°; C7-C8-O9-H22 54°; C7-C8-C10-O11 -60°; C8-C10-O11-H24 180°,7.8
4,O1-N2-C4-C5 0°; C6-C7-C8-O9 -167°; C7-C8-O9-H22 -172°; C7-C8-C10-O11 179°; C8-C10-O11-H24 85°; hydrogen bond O9-H···O11 2.26 Å,9.7

O=[N+]([O-])c1ccc(C[C@H](O)[C@@H](O)B(O)O)cc1

conformer,shape,relative energy (kJ/mol)
1,O1-N2-C4-C5 -179°; C6-C7-C8-C9 85°; C7-C8-C9-O10 179°; C8-C9-O10-H23 58°; C8-C9-C11-O12 59°; hydrogen bond O12-H···O10 2.25 Å; hydrogen bond O14-H···O12 2.25 Å,0.0
2,O1-N2-C4-C5 179°; C6-C7-C8-C9 -81°; C7-C8-C9-O10 -62°; C8-C9-O10-H23 56°; C8-C9-C11-O12 -63°; hydrogen bond O14-H···O12 2.17 Å; hydrogen bond O15-H···O10 2.03 Å,1.1
3,O1-N2-C4-C5 0°; C6-C7-C8-C9 -89°; C7-C8-C9-O10 -70°; C8-C9-O10-H23 157°; C8-C9-C11-O12 -65°; hydrogen bond O14-H···O10 2.05 Å; hydrogen bond O15-H···O12 2.18 Å,6.6

O=[N+]([O-])c1ccc(C[C@H](O)[C@H](O)[C@H]2CO2)cc1

conformer,shape,relative energy (kJ/mol)
1,O1-N2-C4-C5 0°; C6-C7-C8-C9 -83°; C7-C8-C9-O10 -64°; C8-C9-O10-H23 58°; C8-C9-C11-O12 -60°; hydrogen bond O12-H···O15 2.13 Å,0.0
2,O1-N2-C4-C5 0°; C6-C7-C8-C9 -106°; C7-C8-C9-O10 -169°; C8-C9-O10-H23 -177°; C8-C9-C11-O12 -179°,3.4
3,O1-N2-C4-C5 -1°; C6-C7-C8-C9 94°; C7-C8-C9-O10 63°; C8-C9-O10-H23 68°; C8-C9-C11-O12 -55°; hydrogen bond O12-H···O15 2.13 Å,4.2
4,O1-N2-C4-C5 -1°; C6-C7-C8-C9 95°; C7-C8-C9-O10 -60°; C8-C9-O10-H23 57°; C8-C9-C11-O12 65°,5.5
5,O1-N2-C4-C5 0°; C6-C7-C8-C9 -75°; C7-C8-C9-O10 68°; C8-C9-O10-H23 -162°; C8-C9-C11-O12 -53°; hydrogen bond O10-H···O15 2.01 Å,6.6

O=[N+]([O-])c1ccc(C[C@H](O)[C@H](O)[C@@H]2CO2)cc1

conformer,shape,relative energy (kJ/mol)
1,O1-N2-C4-C5 0°; C6-C7-C8-C9 -117°; C7-C8-C9-O10 -176°; C8-C9-O10-H23 -71°; C8-C9-C11-O12 175°; hydrogen bond O10-H···O15 2.03 Å; hydrogen bond O12-H···O10 2.10 Å,0.0
2,O1-N2-C4-C5 180°; C6-C7-C8-C9 -119°; C7-C8-C9-O10 -178°; C8-C9-O10-H23 -172°; C8-C9-C11-O12 176°; hydrogen bond O10-H···O12 2.20 Å,0.7
3,O1-N2-C4-C5 0°; C6-C7-C8-C9 78°; C7-C8-C9-O10 -68°; C8-C9-O10-H23 -73°; C8-C9-C11-O12 175°; hydrogen bond O10-H···O15 2.01 Å; hydrogen bond O12-H···O10 2.10 Å,1.1
4,O1-N2-C4-C5 179°; C6-C7-C8-C9 -64°; C7-C8-C9-O10 66°; C8-C9-O10-H23 -179°; C8-C9-C11-O12 -174°,1.6
5,O1-N2-C4-C5 180°; C6-C7-C8-C9 31°; C7-C8-C9-O10 -73°; C8-C9-O10-H23 -71°; C8-C9-C11-O12 175°; hydrogen bond O10-H···O15 2.02 Å; hydrogen bond O12-H···O10 2.10 Å,3.4